**Computed tautomers (isolated molecules, 298.15 K, machine-learned potential, ±2 kJ/mol)**

tautomer A                 tautomer B               ΔH (A to B) (kJ/mol)  ΔG (A to B) (kJ/mol)  B at equilibrium (%)
C=CC1=C(O)CCC(Br)C1        C=CC1CC(Br)CCC1=O        -21                   -21                   >99
C=CC1CC(Br)CC=C1O          C=CC1CC(Br)CCC1=O        -38                   -38                   >99
CC=C1CC(Br)CC=C1O          C=CC1CC(Br)CCC1=O        -15                   -13                   >99
CC=C1CC(Br)CCC1=O          C=CC1CC(Br)CCC1=O        13                    16                    <1
CC=C1CC(C#N)CC=C1O         C=CC1CC(C#N)CCC1=O       -13                   -12                   >99
C=CC1=C(O)CCC(C#N)C1       C=CC1CC(C#N)CCC1=O       -17                   -18                   >99
C=CC1CC(C#N)CC=C1O         C=CC1CC(C#N)CCC1=O       -37                   -37                   >99
CC=C1CC(C#N)CCC1=O         C=CC1CC(C#N)CCC1=O       13                    15                    <1
C=CC1=C(O)CCC(C(=O)O)C1    C=CC1CC(C(=O)O)CCC1=O    -17                   -17                   >99
CC=C1CC(C(=O)O)CCC1=O      C=CC1CC(C(=O)O)CCC1=O    15                    18                    <1
C=CC1=C(O)CCC(=C(O)O)C1    C=CC1CC(C(=O)O)CCC1=O    -124                  -121                  >99
C=CC1CC(=C(O)O)CCC1=O      C=CC1CC(C(=O)O)CCC1=O    -104                  -101                  >99
CC=C1CC(C(C)C)CC=C1O       C=CC1CC(C(C)C)CCC1=O     -16                   -15                   >99
CC=C1CC(C(C)C)CCC1=O       C=CC1CC(C(C)C)CCC1=O     15                    16                    <1
C=CC1=C(O)CCC(C(C)C)C1     C=CC1CC(C(C)C)CCC1=O     -17                   -19                   >99
C=CC1CC(C(C)C)CC=C1O       C=CC1CC(C(C)C)CCC1=O     -37                   -38                   >99
C=CC1=C(O)CCC(C(F)(F)F)C1  C=CC1CC(C(F)(F)F)CCC1=O  -15                   -16                   >99
C=CC1CC(C(F)(F)F)CC=C1O    C=CC1CC(C(F)(F)F)CCC1=O  -34                   -36                   >99
CC=C1CC(C(F)(F)F)CCC1=O    C=CC1CC(C(F)(F)F)CCC1=O  16                    17                    <1
CC=C1CC(C(F)(F)F)CC=C1O    C=CC1CC(C(F)(F)F)CCC1=O  -12                   -11                   99
CC=C1CC(C)CC=C1O           C=CC1CC(C)CCC1=O         -16                   -15                   >99
C=CC1CC(C)CC=C1O           C=CC1CC(C)CCC1=O         -42                   -43                   >99
CC=C1CC(C)CCC1=O           C=CC1CC(C)CCC1=O         15                    16                    <1
C=CC1=C(O)CCC(C)C1         C=CC1CC(C)CCC1=O         -19                   -20                   >99
C=CC1CC(C2CC2)CC=C1O       C=CC1CC(C2CC2)CCC1=O     -38                   -39                   >99
C=CC1=C(O)CCC(C2CC2)C1     C=CC1CC(C2CC2)CCC1=O     -19                   -20                   >99
CC=C1CC(C2CC2)CC=C1O       C=CC1CC(C2CC2)CCC1=O     -16                   -15                   >99
CC=C1CC(C2CC2)CCC1=O       C=CC1CC(C2CC2)CCC1=O     15                    16                    <1
C=CC1=C(O)CCC(=CO)C1       C=CC1CC(C=O)CCC1=O       -50                   -51                   >99
CC=C1CC(=CO)CC=C1O         C=CC1CC(C=O)CCC1=O       -49                   -48                   >99
C=CC1CC(=CO)CC=C1O         C=CC1CC(C=O)CCC1=O       -68                   -69                   >99
C=CC1CC(C=O)CC=C1O         C=CC1CC(C=O)CCC1=O       -35                   -36                   >99